Enthalpies of isomers (computed, gas phase, 298.15 K, machine-learned potential, ±2 kJ/mol)

C8H12BNO4:

isomer                              relative enthalpy (kJ/mol)
OB(O)[C@@]1(O)CCCc2ocnc2C1          0.0
C#C[C@@]1(C(=O)O)C[C@H](B(O)O)CCN1  119.2

C7H12BNO2:

isomer                        relative enthalpy (kJ/mol)
CC(C)c1ccc(B(O)O)[nH]1        0.0
CC(C)c1c[nH]c(B(O)O)c1        19.3
N#CC[C@@H]1CC[C@H](B(O)O)C1   38.1
CC(C)OB(O)c1ccc[nH]1          42.5
NC[C@H]1C=C[C@@H](B(O)O)C=C1  95.7
NC/C=C/C=C/C=C/B(O)O          164.2
CC#C/C=C\N(C)CB(O)O           255.6
C#CC/C=C/N(C)CB(O)O           290.1